**Tautomers, computed (gas phase, 298.15 K, ±0.03 eV)**

tautomer A: tautomer B, ΔH (A to B) (eV), ΔG (A to B) (eV), B at equilibrium (%)
CC(=O)NC1CCCCC1O: C=C(O)NC1CCCCC1O, 1.093, 1.116, <1
CC(=O)NC1CCCCC1O: CC(O)=NC1CCCCC1O, 0.577, 0.593, <1
NC(=O)C(N)C(=O)NCOc1ccccc1: N=C(C(N)=O)C(O)NCOc1ccccc1, 1.156, 1.118, <1
NC(=O)C(N)C(=O)NCOc1ccccc1: NC(=O)C(N)=C(O)NCOc1ccccc1, 0.567, 0.545, <1
NC(=O)C(N)C(=O)NCOc1ccccc1: NC(O)=C(N)C(O)=NCOc1ccccc1, 1.035, 1.042, <1
NC(=O)C(N)C(=O)NCOc1ccccc1: N=C(C(=O)NCOc1ccccc1)C(N)O, 1.072, 1.043, <1